## Vibrations of C=C(S[C@@H](N)OC)c1nn[nH]c1S[C@@H]1CCCN[C@H](OC)CC1, C14H25N5O2S2 (computed, isolated molecules, harmonic)

Harmonic vibrations (cm^-1): 13, 20, 28, 38, 49, 62, 68, 94, 100, 110, 112, 144, 160, 173, 195, 198, 212, 223, 239, 250, 259, 271, 289, 303, 319, 342, 364, 384, 388, 397, 418, 452, 487, 490, 510, 533, 549, 570, 603, 619, 644, 682, 710, 723, 731, 761, 775, 806, 821, 823, 842, 851, 859, 911, 920, 962, 970, 1007, 1010, 1011, 1032, 1041, 1079, 1106, 1114, 1123, 1128, 1134, 1156, 1163, 1184, 1187, 1189, 1192, 1204, 1211, 1217, 1224, 1224, 1242, 1261, 1282, 1290, 1301, 1310, 1324, 1348, 1351, 1355, 1373, 1386, 1396, 1404, 1408, 1416, 1417, 1446, 1476, 1481, 1481, 1482, 1489, 1496, 1497, 1501, 1508, 1517, 1518, 1526, 1535, 1554, 1646, 1650, 2985, 2988, 2993, 3016, 3021, 3036, 3048, 3049, 3051, 3058, 3064, 3065, 3088, 3091, 3110, 3116, 3138, 3146, 3152, 3155, 3253, 3484, 3555, 3577, 3645
Zero-point energy: 1061 kJ/mol
Entropy at 298.15 K (vibrations below 60 cm^-1 counted as 60): 699.9 J/(mol K)
Rotational constants (GHz): 0.317, 0.140, 0.117